# Conformers (calculated, isolated molecules, atoms numbered as in the SMILES, hydrogens last, ±0.1 kcal/mol)

## CC[C@@H](N=O)c1ccc(C(F)(F)F)cc1

| conformer | shape | energy above the lowest (kcal/mol) |
| --- | --- | --- |
| 1 | C1-C2-C3-N4 180°; C2-C3-N4-O5 -108°; C2-C3-C6-C7 116°; C8-C9-C10-F11 -146° | 0.00 |
| 2 | C1-C2-C3-N4 66°; C2-C3-N4-O5 -117°; C2-C3-C6-C7 118°; C8-C9-C10-F11 -147° | 0.25 |
| 3 | C1-C2-C3-N4 175°; C2-C3-N4-O5 12°; C2-C3-C6-C7 -62°; C8-C9-C10-F11 107° | 0.88 |
| 4 | C1-C2-C3-N4 69°; C2-C3-N4-O5 19°; C2-C3-C6-C7 118°; C8-C9-C10-F11 89° | 1.32 |
| 5 | C1-C2-C3-N4 -64°; C2-C3-N4-O5 -97°; C2-C3-C6-C7 93°; C8-C9-C10-F11 151° | 1.46 |

## CC(=O)O[C@@H]1C(=O)NC(=O)[C@H]1CO

| conformer | shape | energy above the lowest (kcal/mol) |
| --- | --- | --- |
| 1 | C1-C2-O4-C5 -177°; C2-O4-C5-C6 52°; C9-C11-C12-O13 -66°; C11-C12-O13-H22 52°; hydrogen bond O13-H···O10 2.12 Å | 0.00 |
| 2 | C1-C2-O4-C5 177°; C2-O4-C5-C6 -154°; C9-C11-C12-O13 78°; C11-C12-O13-H22 83°; hydrogen bond O13-H···O3 2.17 Å | 0.05 |
| 3 | C1-C2-O4-C5 -176°; C2-O4-C5-C6 53°; C9-C11-C12-O13 65°; C11-C12-O13-H22 -164° | 0.40 |
| 4 | C1-C2-O4-C5 176°; C2-O4-C5-C6 -99°; C9-C11-C12-O13 -66°; C11-C12-O13-H22 56°; hydrogen bond O13-H···O10 2.15 Å | 0.82 |
| 5 | C1-C2-O4-C5 178°; C2-O4-C5-C6 -168°; C9-C11-C12-O13 62°; C11-C12-O13-H22 -179° | 0.86 |

## NCOC(=O)c1ccc(B(O)O)c2c(CCO)nccc12

| conformer | shape | energy above the lowest (kcal/mol) |
| --- | --- | --- |
| 1 | H22-N1-C2-O3 -59°; N1-C2-O3-C4 -73°; C2-O3-C4-O5 1°; O3-C4-C6-C7 -154°; C8-C9-B10-O11 -98°; hydrogen bond O17-H···N18 2.06 Å | 0.00 |
| 2 | H22-N1-C2-O3 60°; N1-C2-O3-C4 72°; C2-O3-C4-O5 0°; O3-C4-C6-C7 -147°; C8-C9-B10-O11 -65°; hydrogen bond O12-H···O17 1.83 Å | 0.09 |
| 3 | H22-N1-C2-O3 -65°; N1-C2-O3-C4 72°; C2-O3-C4-O5 0°; O3-C4-C6-C7 12°; C8-C9-B10-O11 58°; hydrogen bond O17-H···N18 2.02 Å | 3.44 |
| 4 | H22-N1-C2-O3 138°; N1-C2-O3-C4 71°; C2-O3-C4-O5 4°; O3-C4-C6-C7 27°; C8-C9-B10-O11 -115°; hydrogen bond O17-H···N18 2.02 Å | 6.23 |
| 5 | H22-N1-C2-O3 138°; N1-C2-O3-C4 70°; C2-O3-C4-O5 4°; O3-C4-C6-C7 25°; C8-C9-B10-O11 88° | 6.65 |

## CS(=O)(=O)[C@@H]1C=C(C(=O)O)C1

| conformer | shape | energy above the lowest (kcal/mol) |
| --- | --- | --- |
| 1 | C1-S2-C5-C6 173°; C6-C7-C8-O9 178°; C7-C8-O10-H17 -180° | 0.00 |
| 2 | C1-S2-C5-C6 46°; C6-C7-C8-O9 178°; C7-C8-O10-H17 180° | 0.14 |
| 3 | C1-S2-C5-C6 -71°; C6-C7-C8-O9 178°; C7-C8-O10-H17 -180° | 0.24 |
| 4 | C1-S2-C5-C6 172°; C6-C7-C8-O9 162°; C7-C8-O10-H17 -7° | 4.51 |
| 5 | C1-S2-C5-C6 50°; C6-C7-C8-O9 -174°; C7-C8-O10-H17 3° | 5.16 |

## CC(C)(C)[C@@H]1CCC[C@@H](/C=C/c2nnon2)C1

| conformer | shape | energy above the lowest (kcal/mol) |
| --- | --- | --- |
| 1 | C1-C2-C5-C6 -175°; C8-C9-C10-C11 136°; C10-C11-C12-N13 -2°; C2 on C5 equatorial; C10 on C9 axial | 0.00 |
| 2 | C1-C2-C5-C6 64°; C8-C9-C10-C11 137°; C10-C11-C12-N13 180°; C2 on C5 equatorial; C10 on C9 axial | 1.22 |
| 3 | C1-C2-C5-C6 66°; C8-C9-C10-C11 -10°; C10-C11-C12-N13 180°; C2 on C5 equatorial; C10 on C9 axial | 1.35 |
| 4 | C1-C2-C5-C6 -55°; C8-C9-C10-C11 -120°; C10-C11-C12-N13 180°; C2 on C5 equatorial; C10 on C9 axial | 1.37 |

## CC(C)(C)[C@@H]1CCC[C@H](/C=C/c2nnon2)C1

| conformer | shape | energy above the lowest (kcal/mol) |
| --- | --- | --- |
| 1 | C1-C2-C5-C6 63°; C8-C9-C10-C11 119°; C10-C11-C12-N13 0°; C2 on C5 equatorial; C10 on C9 equatorial | 0.00 |
| 2 | C1-C2-C5-C6 67°; C8-C9-C10-C11 120°; C10-C11-C12-N13 180°; C2 on C5 equatorial; C10 on C9 equatorial | 1.20 |
| 3 | C1-C2-C5-C6 -58°; C8-C9-C10-C11 119°; C10-C11-C12-N13 180°; C2 on C5 equatorial; C10 on C9 equatorial | 1.20 |
| 4 | C1-C2-C5-C6 62°; C8-C9-C10-C11 -3°; C10-C11-C12-N13 180°; C2 on C5 equatorial; C10 on C9 equatorial | 1.47 |
| 5 | C1-C2-C5-C6 -178°; C8-C9-C10-C11 -125°; C10-C11-C12-N13 175°; C2 on C5 equatorial; C10 on C9 equatorial | 1.51 |